## Calculated bond dissociation enthalpies (isolated molecules, 298.15 K, from a machine-learned potential, ±2 kJ/mol)

### O=CC=Cc1cccs1

bond: radicals formed | bond dissociation enthalpy (kJ/mol)
C-C: [CH]=CC=O + [c]1cccs1 | 522.3
C-H: O=CC=Cc1cc[c]s1 + hydrogen atom, [H] | 492.5
C-H: O=CC=Cc1c[c]cs1 + hydrogen atom, [H] | 485.1
C-H: O=CC=Cc1[c]ccs1 + hydrogen atom, [H] | 485.0
C-H: O=C[C]=Cc1cccs1 + hydrogen atom, [H] | 474.3
C-H: O=CC=[C]c1cccs1 + hydrogen atom, [H] | 435.3
C-C: formyl radical, [CH]=O + [CH]=Cc1cccs1 | 414.8
C-H: O=[C]C=Cc1cccs1 + hydrogen atom, [H] | 377.7

### CC(=O)OCC=CC#N

C-C: [CH]=CCOC(C)=O + [C]#N | 554.2
C-H: CC(=O)OC[C]=CC#N + hydrogen atom, [H] | 470.1
C-H: CC(=O)OCC=[C]C#N + hydrogen atom, [H] | 450.0
C-C: [CH2]OC(C)=O + [CH]=CC#N | 429.8
C-O: acetyl radical, C[C]=O + N#CC=CC[O] | 417.5
C-H: [CH2]C(=O)OCC=CC#N + hydrogen atom, [H] | 412.5
C-C: methyl radical, [CH3] + N#CC=CCO[C]=O | 400.5
C-H: CC(=O)O[CH]C=CC#N + hydrogen atom, [H] | 335.4
C-O: CC([O])=O + [CH2]C=CC#N | 294.9